Bonds broken and formed, calculated (gas phase, 298.15 K, bond dissociation enthalpies in kJ/mol, from a machine-learned potential, ±2 kJ/mol)

NCC=NCc1ccccc1 + ClCl -> Cl + NCC=NC(Cl)c1ccccc1
Broken: H-C in NCC=NCc1ccccc1 325.1, Cl-Cl in ClCl 242.0
Formed: H-Cl in Cl 431.1, C-Cl in NCC=NC(Cl)c1ccccc1 269.6
ΔH = 567.1 - 700.7 = -133.6 kJ/mol

NCCN=CCC(=O)O + [H][H] -> CCN + N=CCC(=O)O
Broken: C-N in NCCN=CCC(=O)O 331.1, H-H in [H][H] 435.4
Formed: C-H in CCN 425.7, N-H in N=CCC(=O)O 382.5
ΔH = 766.5 - 808.2 = -41.7 kJ/mol